# Computed conformers (gas phase, atoms numbered as in the SMILES, hydrogens last, from a machine-learned potential, ±0.4 kJ/mol)

## CO[C@H]1C[C@](F)([C@H](NC(C)=O)C(N)=O)CC[C@@H](O)[C@@H](S)S1

| conformer | shape | energy above the lowest (kJ/mol) |
| --- | --- | --- |
| 1 | C1-O2-C3-C4 162°; C4-C5-C7-N8 57°; C5-C7-N8-C9 145°; C7-N8-C9-C10 -169°; C5-C7-C12-N13 -166°; hydrogen bond N13-H···O11 1.94 Å | 0.0 |
| 2 | C1-O2-C3-C4 160°; C4-C5-C7-N8 168°; C5-C7-N8-C9 135°; C7-N8-C9-C10 -176°; C5-C7-C12-N13 106° | 5.7 |
| 3 | C1-O2-C3-C4 161°; C4-C5-C7-N8 53°; C5-C7-N8-C9 117°; C7-N8-C9-C10 175°; C5-C7-C12-N13 -100° | 17.1 |
| 4 | C1-O2-C3-C4 83°; C4-C5-C7-N8 -58°; C5-C7-N8-C9 107°; C7-N8-C9-C10 164°; C5-C7-C12-N13 -65° | 20.3 |
| 5 | C1-O2-C3-C4 161°; C4-C5-C7-N8 62°; C5-C7-N8-C9 149°; C7-N8-C9-C10 -168°; C5-C7-C12-N13 -172°; hydrogen bond N13-H···O11 1.92 Å | 23.2 |

## CO[C@H]1C[C@](F)([C@@H](NC(C)=O)C(N)=O)CC[C@H](O)[C@H](S)S1

| conformer | shape | energy above the lowest (kJ/mol) |
| --- | --- | --- |
| 1 | C1-O2-C3-C4 167°; C4-C5-C7-N8 -78°; C5-C7-N8-C9 -99°; C7-N8-C9-C10 -174°; C5-C7-C12-N13 71° | 0.0 |
| 2 | C1-O2-C3-C4 165°; C4-C5-C7-N8 60°; C5-C7-N8-C9 -112°; C7-N8-C9-C10 -174°; C5-C7-C12-N13 94° | 14.8 |
| 3 | C1-O2-C3-C4 162°; C4-C5-C7-N8 159°; C5-C7-N8-C9 -158°; C7-N8-C9-C10 163°; C5-C7-C12-N13 -105° | 25.2 |
| 4 | C1-O2-C3-C4 70°; C4-C5-C7-N8 -72°; C5-C7-N8-C9 -107°; C7-N8-C9-C10 -167°; C5-C7-C12-N13 68° | 25.8 |
| 5 | C1-O2-C3-C4 161°; C4-C5-C7-N8 -72°; C5-C7-N8-C9 -107°; C7-N8-C9-C10 -167°; C5-C7-C12-N13 66° | 28.1 |

## CO[C@H]1C[C@](F)([C@@H](NC(C)=O)C(N)=O)CC[C@@H](O)[C@H](S)S1

| conformer | shape | energy above the lowest (kJ/mol) |
| --- | --- | --- |
| 1 | C1-O2-C3-C4 166°; C4-C5-C7-N8 -78°; C5-C7-N8-C9 -100°; C7-N8-C9-C10 -168°; C5-C7-C12-N13 70° | 0.0 |
| 2 | C1-O2-C3-C4 167°; C4-C5-C7-N8 58°; C5-C7-N8-C9 -115°; C7-N8-C9-C10 174°; C5-C7-C12-N13 -110° | 7.5 |
| 3 | C1-O2-C3-C4 168°; C4-C5-C7-N8 -73°; C5-C7-N8-C9 -107°; C7-N8-C9-C10 -164°; C5-C7-C12-N13 66° | 21.1 |
| 4 | C1-O2-C3-C4 80°; C4-C5-C7-N8 -73°; C5-C7-N8-C9 -102°; C7-N8-C9-C10 -169°; C5-C7-C12-N13 68° | 23.7 |
| 5 | C1-O2-C3-C4 168°; C4-C5-C7-N8 -73°; C5-C7-N8-C9 -105°; C7-N8-C9-C10 -168°; C5-C7-C12-N13 66° | 27.7 |

## C(#C[C@H]1COCS[C@H]2CCCC[C@H]12)c1ncc2ncnnc2n1

| conformer | shape | energy above the lowest (kJ/mol) |
| --- | --- | --- |
| 1 | S7 on C8 equatorial; C3 on C13 equatorial | 0.0 |
| 2 | differs in other angles | 12.5 |
| 3 | differs in other angles | 16.4 |
| 4 | differs in other angles | 17.8 |
| 5 | differs in other angles | 18.1 |

## C(#C[C@H]1COCS[C@H]2CCCC[C@@H]12)c1ncc2ncnnc2n1

| conformer | shape | energy above the lowest (kJ/mol) |
| --- | --- | --- |
| 1 | differs in other angles | 0.0 |
| 2 | differs in other angles | 1.2 |
| 3 | differs in other angles | 2.9 |
| 4 | differs in other angles | 3.8 |
| 5 | differs in other angles | 7.3 |

## C(#C[C@H]1COCS[C@@H]2CCCC[C@H]12)c1ncc2ncnnc2n1

| conformer | shape | energy above the lowest (kJ/mol) |
| --- | --- | --- |
| 1 | S7 on C8 axial; C3 on C13 equatorial | 0.0 |
| 2 | differs in other angles | 23.2 |
| 3 | differs in other angles | 25.8 |
| 4 | differs in other angles | 31.6 |